# Reaction enthalpies from bond strengths, computed (gas phase, 298.15 K, bond dissociation enthalpies in kJ/mol, machine-learned potential, ±3 kJ/mol)

COC(=O)c1ccc(N(C)C)cc1 + chlorine (ClCl) -> hydrogen chloride (Cl) + CN(C)c1ccc(C(=O)OCCl)cc1; broken H-C in COC(=O)c1ccc(N(C)C)cc1 413, Cl-Cl in chlorine (ClCl) 242; formed H-Cl in hydrogen chloride (Cl) 431, C-Cl in CN(C)c1ccc(C(=O)OCCl)cc1 345; ΔH 655 - 776 = -121 kJ/mol

COC(=O)c1ccc(OC)cc1 + ammonia (N) -> COc1ccc(N)cc1 + methyl formate (COC=O); broken C-C in COC(=O)c1ccc(OC)cc1 459, N-H in ammonia (N) 449; formed C-N in COc1ccc(N)cc1 432, C-H in methyl formate (COC=O) 416; ΔH 908 - 848 = 60 kJ/mol

COC(=O)c1ccc(OP(=O)(O)O)cc1 + hydrogen fluoride (F) -> fluoromethane (CF) + O=C(O)c1ccc(OP(=O)(O)O)cc1; broken C-O in COC(=O)c1ccc(OP(=O)(O)O)cc1 367, F-H in hydrogen fluoride (F) 570; formed C-F in fluoromethane (CF) 461, O-H in O=C(O)c1ccc(OP(=O)(O)O)cc1 459; ΔH 937 - 920 = 17 kJ/mol

COC(=O)c1ccc(Oc2ccccc2)cc1 + hydrogen sulfide (S) -> thiophenol (Sc1ccccc1) + COC(=O)c1ccc(O)cc1; broken C-O in COC(=O)c1ccc(Oc2ccccc2)cc1 343, S-H in hydrogen sulfide (S) 380; formed C-S in thiophenol (Sc1ccccc1) 366, O-H in COC(=O)c1ccc(O)cc1 372; ΔH 723 - 738 = -15 kJ/mol